## Calculated proton affinities (isolated molecules, 298.15 K, machine-learned potential, ±0.5 kcal/mol)

### O=CCOC(=O)CC(=O)O

{"ion_formed": "O=CCOC(=[OH+])CC(=O)O", "atom": "O", "proton_affinity_kcal_per_mol": 205.0}
{"ion_formed": "O=CCOC(=O)CC(O)=[OH+]", "atom": "O", "proton_affinity_kcal_per_mol": 204.2}
{"ion_formed": "O=C(O)CC(=O)OCC=[OH+]", "atom": "O", "proton_affinity_kcal_per_mol": 204.0}

### CS(=O)(=O)CC(N)CC(=O)O

{"ion_formed": "CS(=O)(=O)CC([NH3+])CC(=O)O", "atom": "N", "proton_affinity_kcal_per_mol": 225.8}

### CC(C)(C)C(C)(C)CC(N)=O

{"ion_formed": "CC(C)(C)C(C)(C)CC(N)=[OH+]", "atom": "O", "proton_affinity_kcal_per_mol": 214.5}

### CC(=O)OC(CO)CC[N+](=O)[O-]

{"ion_formed": "CC(=O)OC(C[OH2+])CC[N+](=O)[O-]", "atom": "O", "proton_affinity_kcal_per_mol": 207.4}
{"ion_formed": "CC(=[OH+])OC(CO)CC[N+](=O)[O-]", "atom": "O", "proton_affinity_kcal_per_mol": 201.4}
{"ion_formed": "CC(=O)[OH+]C(CO)CC[N+](=O)[O-]", "atom": "O", "proton_affinity_kcal_per_mol": 188.1}